Distorted molecules: computed positions (bohr) and forces (hartree/bohr, ±0.00018); atoms in the order of the SMILES, hydrogens last

Cl/N=C\C=C/Br:

Energy above the relaxed shape: 0.0138 hartree

Positions:
Cl1 -1.912 3.410 4.038
N2 -3.175 0.992 2.189
C3 -1.660 -0.087 0.587
C4 0.829 0.453 -0.058
C5 2.140 -0.821 -1.656
Br6 0.754 -3.545 -3.701
H7 -2.792 -1.749 -0.266
H8 1.806 1.939 1.082
H9 4.067 -0.582 -2.052

Forces:
Cl1 0.0019 -0.0005 -0.0062
N2 0.0096 -0.0051 -0.0007
C3 -0.0810 -0.0244 0.0103
C4 0.0152 0.0452 0.0484
C5 0.0083 -0.0493 -0.0500
Br6 0.0080 0.0134 0.0101
H7 0.0271 0.0285 0.0061
H8 -0.0095 -0.0126 -0.0133
H9 0.0203 0.0049 -0.0046

CO[C@H]1C=C[C@@H](Cc2ccccc2)C=C1:

Energy above the relaxed shape: 0.0202 hartree

Positions:
C1 -0.969 4.419 0.181
O2 -3.597 4.374 -0.332
C3 -4.586 1.892 -0.697
C4 -3.468 0.643 -2.981
C5 -2.447 -1.660 -2.960
C6 -2.262 -3.285 -0.650
C7 0.480 -4.215 -0.218
C8 2.333 -2.119 0.265
C9 2.780 -1.248 2.713
C10 4.437 0.743 3.157
C11 5.678 1.896 1.150
C12 5.264 1.035 -1.298
C13 3.606 -0.957 -1.730
C14 -3.294 -1.998 1.646
C15 -4.320 0.302 1.634
H16 -0.455 6.397 0.374
H17 -0.514 3.419 1.928
H18 0.126 3.574 -1.351
H19 -6.593 2.240 -1.043
H20 -3.528 1.731 -4.715
H21 -1.691 -2.443 -4.695
H22 -3.380 -5.000 -0.981
H23 1.064 -5.289 -1.880
H24 0.474 -5.521 1.378
H25 1.630 -2.318 4.601
H26 4.758 1.391 5.068
H27 6.966 3.446 1.491
H28 6.234 1.910 -2.869
H29 3.294 -1.619 -3.640
H30 -3.183 -3.040 3.409
H31 -5.024 1.131 3.368

Forces:
C1 0.0003 -0.0001 0.0001
O2 -0.0002 0.0000 -0.0002
C3 -0.0003 -0.0004 0.0004
C4 0.0002 0.0000 -0.0004
C5 -0.0004 0.0006 0.0005
C6 0.0005 0.0000 -0.0005
C7 -0.0006 -0.0006 -0.0006
C8 -0.0028 -0.0030 0.0037
C9 -0.0329 -0.0306 0.0548
C10 -0.0023 -0.0017 0.0051
C11 0.0001 0.0002 -0.0014
C12 0.0001 0.0000 -0.0001
C13 0.0006 0.0010 0.0003
C14 -0.0006 0.0003 0.0008
C15 0.0001 0.0001 -0.0005
H16 0.0000 0.0000 0.0000
H17 0.0000 0.0000 -0.0002
H18 0.0000 0.0000 0.0001
H19 0.0003 0.0002 0.0001
H20 -0.0001 -0.0002 0.0002
H21 0.0001 -0.0002 -0.0003
H22 0.0001 0.0000 0.0000
H23 0.0001 0.0000 -0.0001
H24 0.0003 0.0003 0.0001
H25 0.0378 0.0350 -0.0619
H26 0.0001 0.0000 -0.0004
H27 -0.0004 -0.0006 0.0002
H28 -0.0001 -0.0001 0.0000
H29 -0.0001 -0.0002 0.0003
H30 0.0000 0.0000 -0.0003
H31 0.0000 -0.0001 0.0000

OB(O)[C@@H]1N[C@H]1c1ccccc1:

Energy above the relaxed shape: 0.0196 hartree

Positions:
O1 0.498 -0.305 7.141
B2 -0.981 -1.471 5.575
O3 -3.267 -2.399 6.339
C4 -0.121 -1.859 2.701
N5 2.639 -1.708 2.293
C6 1.053 0.392 1.465
C7 0.553 0.789 -1.288
C8 1.261 -1.175 -3.038
C9 0.784 -0.766 -5.521
C10 -0.314 1.431 -6.414
C11 -0.968 3.351 -4.696
C12 -0.459 2.990 -2.176
H13 -0.207 -0.030 8.883
H14 -4.245 -3.297 5.119
H15 -0.987 -3.189 1.511
H16 3.495 -1.143 3.839
H17 1.042 2.209 2.533
H18 2.165 -2.850 -2.363
H19 1.351 -2.142 -7.006
H20 -0.710 1.738 -8.472
H21 -1.789 5.015 -5.386
H22 -0.931 4.472 -0.800

Forces:
O1 0.0213 0.0356 0.0712
B2 -0.0418 -0.0393 -0.0608
O3 -0.0035 0.0025 0.0139
C4 0.0162 0.0219 0.0500
N5 -0.0094 0.0031 -0.0378
C6 -0.0125 0.0182 -0.0069
C7 0.0316 -0.0449 -0.0044
C8 -0.0120 0.0301 0.0343
C9 0.0081 -0.0195 -0.0492
C10 -0.0165 0.0285 -0.0104
C11 0.0130 -0.0322 -0.0218
C12 -0.0118 0.0222 0.0223
H13 0.0133 -0.0079 -0.0378
H14 0.0031 0.0013 -0.0035
H15 -0.0124 -0.0149 -0.0148
H16 0.0122 0.0042 0.0275
H17 0.0035 -0.0191 -0.0039
H18 0.0033 -0.0060 0.0036
H19 -0.0042 0.0064 0.0172
H20 0.0064 -0.0065 0.0233
H21 -0.0100 0.0217 -0.0054
H22 0.0022 -0.0055 -0.0068

C=CC/C=C/C=N/C=C:

Energy above the relaxed shape: 0.1974 hartree

Positions:
C1 4.626 -3.306 -6.095
C2 2.834 -3.139 -4.520
C3 3.379 -2.769 -1.800
C4 1.818 -0.473 -0.544
C5 -0.340 -0.791 0.992
C6 -1.135 1.617 1.920
N7 -3.377 1.587 3.367
C8 -4.408 3.940 4.337
C9 -6.220 4.095 5.447
H10 6.498 -3.072 -5.605
H11 4.463 -3.086 -8.006
H12 1.112 -3.295 -5.089
H13 2.378 -4.349 -0.573
H14 5.162 -2.555 -0.933
H15 2.159 1.307 -1.516
H16 -0.890 -2.291 1.783
H17 -0.763 3.445 1.135
H18 -3.532 5.484 3.331
H19 -7.152 5.660 6.340
H20 -7.006 2.191 6.591

Forces:
C1 0.0495 0.0107 -0.0362
C2 0.0640 0.0122 0.0879
C3 -0.0966 -0.0083 0.0779
C4 -0.0275 -0.0495 -0.0247
C5 0.1214 0.1548 -0.0859
C6 -0.1418 0.0022 0.0553
N7 0.0701 -0.0084 -0.0123
C8 0.3472 -0.0389 -0.2659
C9 -0.3575 -0.0394 0.2844
H10 0.0385 0.0004 0.0202
H11 -0.0171 -0.0101 -0.0509
H12 -0.1119 -0.0045 -0.0276
H13 0.0249 0.0174 -0.0279
H14 0.0318 -0.0033 -0.0134
H15 0.0005 0.0048 0.0135
H16 -0.0438 -0.1197 0.0574
H17 0.0230 0.0063 -0.0046
H18 0.0059 0.0157 0.0057
H19 0.0019 0.0126 -0.0122
H20 0.0176 0.0452 -0.0407